Enthalpies of isomers of C18H33N, computed (gas phase, 298.15 K, ±0.3 kcal/mol)

isomer	relative enthalpy (kcal/mol)
C1CC[C@]2(CCCC3CCNCC3)CCCC[C@@H]2C1	5.5
C1CC[C@]2(CCCC3CCNCC3)CCCC[C@H]2C1	0.0